Tautomeric equilibria (calculated, isolated molecules, 298.15 K, ±0.4 kcal/mol)

tautomer A: tautomer B; ΔH (A to B) (kcal/mol); ΔG (A to B) (kcal/mol)
- CSCCCCC=[N+]([O-])O: CSCCCCC[N+](=O)[O-]; -11.8; -11.2
- N=C(O)CCCCCC(F)(F)F: NC(=O)CCCCCC(F)(F)F; -12.2; -12.9
- NC(O)=CCCCCC(F)(F)F: NC(=O)CCCCCC(F)(F)F; -23.1; -24.2
- N=C(O)CCCCCCc1ccccc1: NC(=O)CCCCCCc1ccccc1; -11.7; -12.3
- NC(O)=CCCCCCc1ccccc1: NC(=O)CCCCCCc1ccccc1; -23.2; -23.7
- NC(O)=CCCCCCl: NC(=O)CCCCCCl; -23.9; -24.3
- N=C(O)CCCCCCl: NC(=O)CCCCCCl; -12.1; -12.8
- NC(O)=CCCCCF: NC(=O)CCCCCF; -23.3; -24.1
- N=C(O)CCCCCF: NC(=O)CCCCCF; -11.8; -12.8
- NC(O)=CCCCCS: NC(=O)CCCCCS; -23.7; -23.1
- N=C(O)CCCCCS: NC(=O)CCCCCS; -11.9; -11.3